Calculated electron affinities of radicals (gas phase, 298.15 K, machine-learned potential, ±0.02 eV):

radical	anion	electron affinity (eV)
CC(CC[S])C1CC1	CC(CC[S-])C1CC1	2.111